**Computed proton affinities (gas phase, 298.15 K, from a machine-learned potential, ±0.6 kcal/mol)**

**CC(C)(C)c1ccc2cc(C(N)=O)oc2c1**

ion formed: atom; proton affinity (kcal/mol)
CC(C)(C)c1ccc2cc(C(N)=[OH+])oc2c1: O; 215.3

**CC(C)(C)c1ccc2cc(C=O)oc2c1**

CC(C)(C)c1ccc2cc(C=[OH+])oc2c1: O; 210.8

**CC(C)(C)c1ccc2cc(CN)oc2c1**

CC(C)(C)c1ccc2cc(C[NH3+])oc2c1: N; 219.9

**CC(C)(C)c1ccc2cc(S(C)(=O)=O)oc2c1**

CC(C)(C)c1ccc2cc(S(C)(=O)=[OH+])oc2c1: O; 198.7